Geometry of ClC1=NCCO1, C3H4ClNO (computed, isolated molecules, Å, at the energy minimum)

10
ClC1=NCCO1 C3H4ClNO
C -0.109 0.084 -1.019
H 0.561 -0.255 -1.804
H -1.308 -1.377 0.142
C -0.303 -0.972 0.086
Cl 0.935 1.964 2.165
H -1.049 0.385 -1.478
C 0.430 0.950 0.897
N 0.474 1.244 -0.329
O -0.050 -0.241 1.310
H 0.420 -1.782 0.030

Rotational constants (GHz): 8.167, 2.115, 1.718